**Deprotonation enthalpies, computed (gas phase, 298.15 K, ±1.9 kJ/mol)**

**C#CC(=O)C1CO1**

ion formed,atom,deprotonation enthalpy (kJ/mol)
[C-]#CC(=O)C1CO1,C,1494.2
C#CC(=O)[C-]1CO1,C,1539.8

**C=CC(=O)C1CO1**

ion formed,atom,deprotonation enthalpy (kJ/mol)
C=CC(=O)[C-]1CO1,C,1555.9

**C=CCC(=O)C1CO1**

ion formed,atom,deprotonation enthalpy (kJ/mol)
C=C[CH-]C(=O)C1CO1,C,1452.7
C=CCC(=O)[C-]1CO1,C,1568.1

**CC(=O)NC(=O)C1CO1**

ion formed,atom,deprotonation enthalpy (kJ/mol)
CC(=O)[N-]C(=O)C1CO1,N,1444.9
[CH2-]C(=O)NC(=O)C1CO1,C,1501.6
CC(=O)NC(=O)[C-]1CO1,C,1549.9

**CC(=O)OC(=O)C1CO1**

ion formed,atom,deprotonation enthalpy (kJ/mol)
[CH2-]C(=O)OC(=O)C1CO1,C,1466.7
CC(=O)OC(=O)[C-]1CO1,C,1528.7